Calculated electron affinities of radicals (isolated molecules, 298.15 K, ±0.6 kcal/mol):

{"radical": "N#Cc1ccc(C(Br)C[O])cc1", "anion": "N#Cc1ccc(C(Br)C[O-])cc1", "electron_affinity_kcal_per_mol": 67.5}
{"radical": "[NH]C(=O)C(Br)CCc1ccccc1", "anion": "[NH-]C(=O)C(Br)CCc1ccccc1", "electron_affinity_kcal_per_mol": 78.0}
{"radical": "NC(=O)[C](Br)CCc1ccccc1", "anion": "NC(=O)[C-](Br)CCc1ccccc1", "electron_affinity_kcal_per_mol": 43.6}